Enthalpies of isomers, computed (gas phase, 298.15 K)

C11H13NO2 (±0.01 eV):

isomer: ΔH relative to the lowest isomer listed (eV)
C/N=C(/CCc1ccccc1)C(=O)O: 0.300
C/N=C(\CCc1ccccc1)C(=O)O: 0.000

C14H19F3O2 (±0.013 eV):

C[C@@H](F)[C@@](C)(CCO)OCc1ccccc1C(F)F: 0.043
C[C@@H](F)[C@](C)(CCO)OCc1ccccc1C(F)F: 0.000

C16H23BN2O4S (±0.015 eV):

CC(=O)N[C@@]12CCN[C@@H]1[C@H](COc1ccccc1)S[C@H](B(O)O)C2: 0.030
CC(=O)N[C@@]12CCN[C@@H]1[C@@H](COc1ccccc1)S[C@@H](B(O)O)C2: 0.005
CC(=O)N[C@@]12CCN[C@@H]1[C@@H](COc1ccccc1)S[C@H](B(O)O)C2: 0.004
CC(=O)N[C@@]12CCN[C@@H]1[C@H](COc1ccccc1)S[C@@H](B(O)O)C2: 0.000

C9H8BNO5 (±0.03 eV):

O=C=C(CB(O)O)c1ccc([N+](=O)[O-])cc1: 0.264
O=C=C(Cc1ccc([N+](=O)[O-])cc1)B(O)O: 0.000

C11H12F3N (±0.011 eV):

C/N=C(/Cc1ccc(C)cc1)C(F)(F)F: 0.065
C/N=C(\Cc1ccc(C)cc1)C(F)(F)F: 0.000

C11H14F3NO2 (±0.012 eV):

NC[C@@H](O)[C@@H](O)Cc1ccc(C(F)(F)F)cc1: 0.008
NC[C@@H](O)[C@H](O)Cc1ccc(C(F)(F)F)cc1: 0.000